Geometry, calculated (isolated molecules, Å, at the energy minimum):

CC(=O)OC[C@H](O)[C@@H](O)[Si](C)(C)C, C8H18O4Si:

31
CC(=O)OC[C@H](O)[C@@H](O)[Si](C)(C)C
Si -1.445 -1.413 -1.032
H -0.474 -1.595 -3.305
H -1.777 0.910 -0.238
H 1.297 2.345 -0.362
H 2.150 0.142 0.015
C -0.928 0.390 -0.693
H -1.895 -1.955 1.352
C -0.363 -2.140 -2.366
H 0.685 -2.115 -2.070
H -0.273 2.621 0.420
H 2.869 3.462 3.328
O 1.322 -0.204 -0.343
H 4.061 2.135 3.307
H 2.443 1.900 4.010
H 0.101 0.672 -2.310
O -0.677 1.087 -1.927
C 0.625 2.011 0.426
H -0.263 -2.444 0.879
H -3.317 -0.705 -2.479
C 0.263 0.542 0.238
C 3.011 2.390 3.221
H -1.656 -3.419 0.404
O 3.143 1.323 1.073
O 1.221 2.293 1.714
H -0.005 0.133 1.221
H -0.644 -3.177 -2.556
C 2.494 1.939 1.890
C -1.302 -2.397 0.550
C -3.218 -1.367 -1.617
H -3.887 -1.004 -0.836
H -3.561 -2.359 -1.915

Rotational constants (GHz): 1.447, 0.317, 0.310

CC(=O)OC[C@H](O)CO, C5H10O4:

19
CC(=O)OC[C@H](O)CO
C 1.268 -0.042 -0.385
H -0.926 0.022 3.520
C 0.389 -0.428 -1.566
O -1.097 1.466 -1.436
H 0.589 -0.915 3.400
O -0.390 1.199 1.323
C -0.325 -0.621 2.888
H 0.397 -1.514 -1.680
H -0.875 -1.529 2.650
O 0.981 0.123 -2.726
H -0.902 1.742 -0.533
C -1.046 0.051 -1.442
H 0.655 1.028 -2.780
H 2.270 -0.425 -0.546
H -1.597 -0.283 -2.320
C 0.013 0.098 1.619
H 1.303 1.040 -0.275
H -1.525 -0.371 -0.556
O 0.818 -0.640 0.845

Rotational constants (GHz): 2.949, 1.072, 0.901

CC(C)(C)[C@H](O)[C@H](O)CC(F)F, C8H16F2O2:

28
CC(C)(C)[C@H](O)[C@H](O)CC(F)F
H 2.147 1.994 -1.068
C 1.289 -0.610 -1.353
H -1.319 -0.638 -1.370
H -3.895 -0.144 0.176
C 0.251 -0.069 0.944
H 0.513 -0.272 -2.035
H 3.517 0.278 -0.044
H -1.266 1.297 0.286
C 2.696 -0.030 0.603
H 2.780 0.524 1.540
O 0.233 -1.443 1.340
F -3.844 -1.090 -1.576
O -1.954 0.199 1.822
H -1.863 -1.673 -0.051
C -1.851 -0.649 -0.422
C -1.202 0.261 0.613
H 0.389 1.962 -1.016
F -3.257 1.002 -1.317
H 1.309 2.353 0.442
H 2.832 -1.093 0.810
H 1.113 -1.658 -1.113
H 2.237 -0.538 -1.887
C 1.290 1.725 -0.451
C 1.355 0.243 -0.086
H 0.474 0.550 1.822
C -3.263 -0.219 -0.705
H 1.014 -1.620 1.866
H -1.725 -0.642 2.232

Rotational constants (GHz): 1.440, 0.502, 0.468

CC(C)(C)[C@H](O)[C@H](O)C[Si](C)(C)C, C10H24O2Si:

37
CC(C)(C)[C@H](O)[C@H](O)C[Si](C)(C)C
C 0.449 -0.054 -0.727
H -2.595 -1.604 -1.646
C -2.268 2.404 -1.750
C -0.734 0.423 0.092
C 2.088 -0.853 1.190
Si -2.309 0.747 -0.893
H 0.521 -2.337 0.865
O 0.521 0.806 -1.883
H -4.678 0.922 -0.178
H -2.085 3.206 -1.034
H 3.850 -1.476 2.282
H -3.807 -0.220 0.842
H 1.715 0.744 2.607
H -3.602 1.514 1.084
C 1.608 -2.280 0.935
H 0.353 -0.362 2.430
C 1.437 -0.297 2.457
H 1.921 -2.926 1.756
C -3.729 0.738 0.327
H 1.850 1.882 -0.494
C -2.561 -0.629 -2.135
H -1.755 -0.644 -2.869
H 4.116 -1.304 0.545
H 1.783 -0.874 3.316
H -0.973 -0.340 0.836
H 2.033 -2.683 0.014
H 1.153 0.425 -2.499
O 2.138 1.359 0.260
H -0.458 1.323 0.649
H -3.501 -0.498 -2.672
H -3.220 2.610 -2.241
H 0.272 -1.079 -1.065
C 3.604 -0.873 1.407
H -1.477 2.433 -2.498
H 3.984 0.135 1.563
H 2.532 -0.349 -0.820
C 1.826 0.013 -0.054

Rotational constants (GHz): 1.183, 0.359, 0.339

CC(C)(C)[C@H](O)[C@H](O)Cc1ccc(Cl)cc1, C13H19ClO2:

35
CC(C)(C)[C@H](O)[C@H](O)Cc1ccc(Cl)cc1
H 2.186 0.529 -1.852
O -1.666 -0.545 -1.149
C 2.085 -2.230 -3.791
O -2.045 -0.612 1.497
H -2.349 1.152 0.480
H -0.406 1.070 -0.883
H 1.015 -4.031 -3.351
H 0.249 3.266 2.086
C 0.773 -2.540 -1.812
C 1.263 -3.035 -3.017
C 0.522 -0.706 -0.094
H -2.461 -1.115 0.790
H -2.549 1.175 3.293
H 0.417 1.260 3.694
H 3.067 -0.336 -3.995
Cl 2.707 -2.833 -5.290
C 1.921 -0.469 -2.176
H 1.279 -0.098 0.399
H 0.247 -1.516 0.582
H 0.136 -3.167 -1.201
H 0.982 0.273 2.356
H -2.654 2.598 2.250
H -1.211 -0.923 -1.906
C -1.520 0.554 0.883
H 0.770 2.239 0.755
H -0.420 -0.243 3.292
C 0.090 0.620 2.872
C 1.093 -1.256 -1.373
C -1.974 1.981 2.840
C -0.102 2.577 1.317
H -0.749 3.135 0.638
C -0.710 0.160 -0.355
H -1.557 2.599 3.635
C -0.851 1.415 1.966
C 2.421 -0.946 -3.380

Rotational constants (GHz): 1.389, 0.177, 0.169